Calculated enthalpies of isomers of C11H14 (gas phase, 298.15 K, ±0.009 eV)

| isomer | ΔH relative to the lowest isomer listed (eV) |
| --- | --- |
| CC(C)[C@H]1C=CC2=CC=C[C@H]21 | 0.010 |
| CC(C)[C@H]1C=CC2=CC=C[C@@H]21 | 0.000 |